Relaxed molecules, computed positions (Å). Atoms in the order of the SMILES, hydrogens last

atom x y z
C1 1.459 -2.892 -2.717
S2 2.422 -1.928 -1.541
O3 2.356 -2.637 -0.245
C4 1.296 -0.563 -1.452
C5 0.729 -0.257 -0.279
C6 -0.152 0.873 -0.089
C7 -0.736 1.154 1.093
C8 -1.610 2.287 1.272
C9 -2.219 2.612 2.430
C10 -2.054 1.837 3.618
N11 -1.921 1.208 4.582
H12 0.499 -3.122 -2.262
H13 2.022 -3.802 -2.911
H14 1.337 -2.323 -3.637
H15 1.172 0.023 -2.356
H16 0.941 -0.901 0.569
H17 -0.343 1.515 -0.943
H18 -0.552 0.516 1.950
H19 -1.785 2.921 0.412
H20 -2.861 3.477 2.502

Bonds of each atom but hydrogen, with their lengths:
C1: S2 1.800, H12 1.087, H13 1.088, H14 1.089
S2: C1 1.800, O3 1.479, C4 1.772
O3: S2 1.479
C4: S2 1.772, C5 1.338, H15 1.084
C5: C4 1.338, C6 1.445, H16 1.086
C6: C5 1.445, C7 1.348, H17 1.085
C7: C6 1.348, C8 1.442, H18 1.084
C8: C7 1.442, C9 1.348, H19 1.083
C9: C8 1.348, C10 1.428, H20 1.080
C10: C9 1.428, N11 1.159
N11: C10 1.159

Double bonds: S2=O3, C4=C5, C6=C7, C8=C9
Triple bond: C10#N11

SMILES: C[S@](=O)/C=C/C=C/C=C\C#N


atom x y z
C1 -0.260 3.555 -2.922
S2 -1.426 2.319 -2.352
O3 -1.037 1.995 -0.950
C4 -0.788 0.931 -3.353
C5 0.480 0.488 -2.670
O6 1.584 0.844 -3.009
C7 0.277 -0.418 -1.454
O8 -0.606 -1.241 -1.485
C9 1.247 -0.228 -0.312
C10 0.725 -0.813 0.966
C11 -0.313 -0.164 1.638
C12 -0.827 -0.688 2.814
C13 -0.289 -1.871 3.302
N14 -0.822 -2.431 4.550
O15 -0.340 -3.479 4.952
O16 -1.716 -1.815 5.112
C17 0.734 -2.542 2.655
C18 1.238 -2.001 1.479
H19 -0.481 3.799 -3.960
H20 0.757 3.183 -2.814
H21 -0.420 4.426 -2.290
H22 -0.606 1.265 -4.371
H23 -1.541 0.148 -3.308
H24 2.195 -0.683 -0.609
H25 1.429 0.842 -0.212
H26 -0.723 0.749 1.225
H27 -1.626 -0.203 3.350
H28 1.118 -3.461 3.069
H29 2.037 -2.511 0.959

Bonds of each atom but hydrogen, with their lengths:
C1: S2 1.792, H19 1.089, H20 1.088, H21 1.088
S2: C1 1.792, O3 1.491, C4 1.826
O3: S2 1.491
C4: S2 1.826, C5 1.507, H22 1.087, H23 1.087
C5: C4 1.507, O6 1.209, C7 1.530
O6: C5 1.209
C7: C5 1.530, O8 1.207, C9 1.510
O8: C7 1.207
C9: C7 1.510, C10 1.499, H24 1.093, H25 1.090
C10: C9 1.499, C11 1.397, C18 1.392
C11: C10 1.397, C12 1.386, H26 1.083
C12: C11 1.386, C13 1.388, H27 1.077
C13: C12 1.388, N14 1.468, C17 1.384
N14: C13 1.468, O15 1.222, O16 1.223
O15: N14 1.222
O16: N14 1.223
C17: C13 1.384, C18 1.389, H28 1.079
C18: C10 1.392, C17 1.389, H29 1.081

Double bonds: S2=O3, C5=O6, C7=O8, N14=O15
Aromatic bonds: C10:C11, C10:C18, C11:C12, C12:C13, C13:C17, C17:C18

SMILES: C[S@](=O)CC(=O)C(=O)Cc1ccc([N+](=O)[O-])cc1